Geometry, computed (isolated molecules, Å, at the energy minimum)

16
C3H7O5P
C -0.5966 0.6047 0.9729
O 0.8056 0.3677 0.7969
O -0.6770 1.1807 -1.6948
H -2.7415 2.3942 -0.7358
H -1.0291 -0.1456 1.6338
P -1.5093 0.6740 -0.6105
O -2.7756 1.5609 -0.2577
H -0.6574 1.5804 1.4457
C 1.1302 -0.7845 0.2032
H 3.1306 -0.6799 0.9301
H -1.5353 -1.4140 -0.7061
O -2.2119 -0.7220 -0.7730
O 0.3083 -1.6064 -0.1369
H 2.8398 -1.9132 -0.3295
C 2.6055 -0.9103 0.0072
H 2.9136 -0.1868 -0.7456
SMILES: CC(=O)OCP(=O)(O)O

19
C4H11O3P
C -0.8443 -2.1082 0.3975
C -0.4262 -0.8045 -0.2719
H 1.4636 -1.5757 -0.9723
H 0.9168 -0.1530 -1.8575
H 0.0163 -2.5826 0.8730
H -1.3149 -0.3416 -0.7080
H -1.2477 -2.8068 -0.3352
O 1.2523 2.1280 -0.8771
O 0.7910 2.5709 1.5924
H 1.5097 3.1853 1.4191
H -1.1916 2.9402 -0.7182
P 0.3581 1.8387 0.2447
H -1.6027 -1.9401 1.1619
O -1.1465 2.2976 -0.0044
H 1.1116 -0.1991 1.1358
H 0.1515 -1.7242 -2.1398
H -0.5198 0.1961 1.6563
C 0.5847 -1.0731 -1.3813
C 0.1381 0.1520 0.7850
SMILES: CC(C)CP(=O)(O)O